# Arch cut from cubic boron nitride, B12H40N12, calculated

Root-mean-square spreads of the atoms along three axes (Å): as cut 4.5 × 1.7 × 1.1, relaxed 3.1 × 2.3 × 1.1

Energy released: 8.5 eV, ±2%

* * *

# Boat cut from gold, Au24

Root-mean-square spreads of the atoms along three axes (Å): as cut 3.7 × 3.0 × 1.3, relaxed 2.8 × 2.1 × 1.4

Energy released: 14.9 eV, error not measured

* * *

# Cactus cut from silicon carbide, C12H36Si11, heated, 1.5 ps at each temperature

| temperature (K) | bonds left from before heating | pieces | outcome |
| --- | --- | --- | --- |
| 300 | 100% | 1 | holds its shape |
| 700 | 100% | 1 | holds its shape |
| 1100 | 100% | 1 | holds its shape |
| 1600 | 100% | 1 | holds its shape |
| 2200 | 100% | 1 | holds its shape |

* * *

# Chain link cut from gallium nitride, Ga19N19, heated, 1.5 ps at each temperature

temperature (K),bonds left from before heating,pieces,outcome
300,100%,1,bends but holds
700,100%,1,bends but holds
1100,98%,1,bends but holds
1600,98%,1,bends but holds
2200,98%,1,bends but holds

Relaxed (Å):
Ga (-7.46, -2.86, 0.61); Ga (-5.58, 3.29, 0.93); N (-6.69, 2.22, 0.11); N (-4.67, 4.43, 1.88); Ga (-4.80, -5.33, 0.36); Ga (-6.36, 0.51, 0.13); Ga (-3.73, 5.66, 1.09); N (-4.02, -6.89, 0.54); N (-5.66, -3.83, 0.21); N (-6.30, -1.23, 0.08); N (-2.91, 7.11, 0.57); Ga (-2.29, -6.81, 0.31); Ga (-4.76, -2.23, -0.17); Ga (-1.27, 7.05, 0.01); N (-0.56, -6.95, 0.12); N (-3.09, -1.66, -0.57); N (0.27, 7.21, -0.79); Ga (0.18, -5.43, -0.43); Ga (-1.76, -2.72, -0.71); Ga (1.72, 7.41, 0.14); N (2.00, -5.01, -0.83); N (-0.24, -3.62, -0.87); N (3.22, 7.81, 0.93); Ga (3.61, -5.63, -0.57); Ga (1.52, -3.23, -1.19); Ga (4.50, 6.63, 1.00); N (5.26, -6.15, -0.34); N (2.55, -1.85, -1.76); N (5.98, 5.76, 1.26); Ga (6.26, -4.71, -0.19); Ga (3.45, -0.50, -0.93); Ga (6.04, 4.08, 0.79); N (7.32, -3.31, -0.06); N (5.27, -0.51, -0.44); N (3.21, 1.24, -0.30); N (6.47, 2.43, 0.42); Ga (6.34, -1.88, -0.24); Ga (5.11, 1.40, -0.04)

* * *

# Gate cut from gallium nitride, Ga12N12, heated, 1.5 ps at each temperature

temperature (K),bonds left from before heating,pieces,outcome
300,96%,1,bends but holds
700,96%,1,bends but holds
1100,93%,1,bends but holds
1600,93%,1,bends but holds
2200,74%,2,loses a piece

Pieces at the end of 2200 K: Ga12N10 and N2

* * *

# Skateboard cut from silicon carbide, C26H68Si24, heated, 1.5 ps at each temperature

temperature (K)	bonds left from before heating	pieces	outcome
300	100%	1	holds its shape
700	100%	1	holds its shape
1100	100%	1	holds its shape
1600	100%	1	holds its shape
2200	100%	1	holds its shape